Reaction thermochemistry, calculated (isolated molecules, 298.15 K, from a machine-learned potential, ±4 kJ/mol)

reaction	reaction enthalpy (kJ/mol)
COc1ccc(C2=CC(=O)OC2=O)cc1 + O ⇌ COc1ccc(C2C(=O)OC(=O)C2O)cc1	-1.6
COc1ccc(C2=CC(=O)OC2=O)cc1 + Br ⇌ COc1ccc(C2(Br)CC(=O)OC2=O)cc1	-23.2
COc1ccc(C2=CC(=O)OC2=O)cc1 + O ⇌ COc1ccc(C2(O)CC(=O)OC2=O)cc1	-12.8
COc1ccc(C2=CC(=O)OC2=O)cc1 + [H][H] ⇌ COc1ccc(C2CC(=O)OC2=O)cc1	-89.4
COc1ccc(C2=CC(=O)OC2=O)cc1 + Br ⇌ COc1ccc(C2C(=O)OC(=O)C2Br)cc1	-15.9
COc1ccc(C2=CC(=O)OC2=O)cc1 + Cl ⇌ COc1ccc(C2C(=O)OC(=O)C2Cl)cc1	-6.5
COc1ccc(C2=CC(=O)OC2=O)cc1 + ClCl ⇌ O=C1C=C(c2ccc(OCCl)cc2)C(=O)O1 + Cl	-122.4
COc1ccc(C2=CC(=O)OC2=O)cc1 + BrBr ⇌ COc1ccc(C2(Br)C(=O)OC(=O)C2Br)cc1	-47.0
CC(=O)N=C[N+](=O)[O-] + C ⇌ CC + O=CN=C[N+](=O)[O-]	47.7
CC(=O)N=C[N+](=O)[O-] + ClCl ⇌ O=C(CCl)N=C[N+](=O)[O-] + Cl	-100.2
CC(=O)N=C[N+](=O)[O-] + [H][H] ⇌ CC(=O)NC[N+](=O)[O-]	-168.8
CC(=O)N=C[N+](=O)[O-] + 3 [H][H] ⇌ CC(=O)N=CN + 2 O	-534.6